**Tautomeric equilibria, calculated (gas phase, 298.15 K, from a machine-learned potential, ±0.03 eV)**

{"tautomer_a": "CC(C)(C)C1CC(=O)N(Cc2ccccc2)C1", "tautomer_b": "CC(C)(C)C1C=C(O)N(Cc2ccccc2)C1", "delta_h_a_to_b_ev": 1.199, "delta_g_a_to_b_ev": 1.208}